Distorted molecules: calculated positions (Å) and forces (kcal/mol/Å, ±0.2); atoms in the order of the SMILES, hydrogens last

# COC(=O)C[C@@H]([SiH3])CO

Energy above the relaxed shape: 92.5 kcal/mol

21
positions, forces
C 2.595 1.531 -1.368 101.7 116.3 153.7
O 1.508 1.742 -0.629 -130.0 -52.7 101.5
C 1.023 0.490 0.241 -58.8 189.3 -42.8
O 1.700 -0.427 0.319 44.8 -76.3 9.4
C -0.332 0.992 0.936 9.8 -119.7 -13.0
C -1.485 -0.347 0.808 62.0 95.5 -92.0
Si -1.926 -0.409 -1.146 71.0 -44.0 31.3
C -1.001 -1.637 1.322 -44.3 60.7 12.6
O -0.232 -2.313 0.523 -2.9 -102.1 -72.2
H 2.423 0.837 -1.964 -11.3 -146.5 -129.7
H 3.451 1.385 -0.572 -17.2 -4.1 -51.2
H 2.665 2.490 -1.791 25.9 21.5 -30.4
H -0.807 1.868 0.543 11.9 11.2 -0.6
H -0.060 0.915 1.984 -5.2 19.5 6.1
H -2.360 0.128 1.130 -31.7 2.9 34.2
H -0.627 -0.627 -2.009 -26.8 4.6 17.9
H -2.738 -1.604 -1.207 -13.8 -6.4 -10.1
H -2.483 0.789 -1.599 -22.0 32.3 -8.5
H -0.544 -1.530 2.218 29.7 15.2 77.3
H -1.886 -2.123 1.486 -49.3 -47.6 12.3
H 0.574 -1.922 0.356 56.5 30.5 -5.7

Bond to hydrogen, length, relaxed length, force on H away from its neighbour:
C1–H10 0.931 1.086 194.4
C1–H11 1.178 1.086 -46.6
C1–H12 1.050 1.083 33.6
C5–H13 1.071 1.088 4.1
C5–H14 1.085 1.093 3.2
C6–H15 1.046 1.096 38.3
Si7–H16 1.575 1.475 -32.6
Si7–H17 1.446 1.473 13.5
Si7–H18 1.397 1.481 39.2
C8–H19 1.011 1.097 83.5
C8–H20 1.023 1.090 67.2
O9–H21 0.911 0.965 64.1

# CC(=O)O[C@@H](Cc1ccc(Cl)cc1)C1CCC1

Energy above the relaxed shape: 16.0 kcal/mol

34
positions, forces
C 0.679 -0.294 4.329 22.7 -8.7 -4.3
C 0.940 -0.613 2.857 -63.0 64.7 23.1
O 1.603 -1.490 2.446 26.9 -28.9 -21.5
O 0.167 0.275 2.073 38.3 -31.9 12.1
C 0.345 0.073 0.650 -22.5 -22.1 13.1
C -0.635 -1.028 0.226 -16.5 -31.2 51.3
C -0.447 -1.493 -1.149 18.8 -7.6 -47.5
C 0.652 -2.318 -1.524 -15.6 10.1 38.9
C 0.877 -2.714 -2.814 -14.4 12.5 -20.2
C 0.014 -2.249 -3.820 0.3 -2.3 15.9
Cl 0.323 -2.756 -5.440 -3.3 2.0 -3.5
C -1.073 -1.426 -3.501 38.3 -22.4 -1.9
C -1.260 -1.043 -2.197 -40.2 26.1 31.8
C 0.045 1.371 0.004 26.5 3.0 -23.7
C 0.888 2.593 0.407 -26.6 19.3 34.9
C -0.436 3.450 0.241 11.4 5.1 -23.3
C -1.235 2.117 0.352 -18.7 17.4 -70.5
H 1.525 -0.753 4.890 -17.0 12.5 -5.1
H 0.576 0.785 4.516 3.7 -11.4 -3.2
H -0.245 -0.786 4.622 -0.6 -0.3 -0.1
H 1.338 -0.320 0.449 6.9 8.3 1.3
H -0.484 -1.931 0.944 -4.1 34.5 -25.1
H -1.687 -0.694 0.386 16.8 -1.5 -2.5
H 1.301 -2.670 -0.720 -1.4 1.1 -5.9
H 1.706 -3.337 -3.070 7.0 -6.5 -2.2
H -1.697 -1.090 -4.265 -21.3 10.8 -24.1
H -2.158 -0.360 -1.968 35.0 -25.4 -6.1
H 0.165 1.230 -1.082 -7.0 1.4 5.3
H 1.754 2.893 -0.148 8.3 -1.1 -11.3
H 1.154 2.572 1.487 -3.2 -4.0 -15.4
H -0.642 4.253 0.966 2.7 -8.8 -7.1
H -0.464 3.876 -0.814 -3.8 -11.9 30.8
H -1.572 1.909 1.309 -11.4 -6.9 45.3
H -2.119 1.991 -0.363 27.3 3.8 20.8

Bond to hydrogen, length, relaxed length, force on H away from its neighbour:
C1–H18 1.114 1.084 -20.6
C1–H19 1.100 1.086 -12.1
C1–H20 1.087 1.089 0.6
C5–H21 1.087 1.091 3.1
C6–H22 1.164 1.090 -42.8
C6–H23 1.115 1.092 -16.7
C8–H24 1.092 1.083 -5.5
C9–H25 1.068 1.080 9.8
C12–H26 1.042 1.080 33.9
C13–H27 1.151 1.082 -43.6
C14–H28 1.102 1.091 -6.2
C15–H29 1.071 1.088 12.3
C15–H30 1.112 1.088 -15.6
C16–H31 1.101 1.087 -11.6
C16–H32 1.138 1.089 -32.9
C17–H33 1.036 1.089 47.0
C17–H34 1.144 1.089 -34.5

# O=C(O)N[SiH3]

Energy above the relaxed shape: 83.1 kcal/mol

10
positions, forces
O 0.489 -1.513 0.646 -148.4 -185.5 -69.1
C 0.656 -0.382 0.718 18.8 64.6 -46.6
O 1.717 -0.241 1.407 137.2 80.9 137.2
N 0.083 0.708 -0.057 33.8 -104.7 72.9
Si -1.289 0.268 -0.991 169.0 77.5 -147.7
H 1.953 -1.099 2.034 -35.1 74.1 -71.4
H 0.541 1.490 0.288 2.8 52.5 -0.8
H -2.211 -0.346 -0.464 -136.9 -87.7 86.1
H -1.522 1.649 -1.448 -16.7 -3.2 -6.2
H -0.694 -0.656 -2.302 -24.6 31.4 45.7

Bond to hydrogen, length, relaxed length, force on H away from its neighbour:
O3–H6 1.089 0.963 -107.1
N4–H7 0.970 1.005 43.4
Si5–H8 1.227 1.469 183.8
Si5–H9 1.473 1.473 1.6
Si5–H10 1.711 1.469 -60.5